Electron affinities of radicals (calculated, gas phase, 298.15 K, ±0.5 kcal/mol)

| radical | anion | electron affinity (kcal/mol) |
| --- | --- | --- |
| [NH]C1CCN(CO)C1 | [NH-]C1CCN(CO)C1 | 24.0 |
| [NH]C1CCN(C(F)(F)F)C1 | [NH-]C1CCN(C(F)(F)F)C1 | 30.6 |
| [NH]C1CCN(C=O)C1 | [NH-]C1CCN(C=O)C1 | 32.9 |
| NC1CCN(C[O])C1 | NC1CCN(C[O-])C1 | 50.9 |